## Tautomers (calculated, isolated molecules, 298.15 K, ±0.014 to 0.03 eV)

tautomer A: tautomer B; ΔH (A to B) (eV); ΔG (A to B) (eV); B at equilibrium (%)
CN(C)C1CN(C(N)=O)CCO1: CN(C)C1CN(C(=N)O)CCO1; 0.689; 0.692; <1
CC(=O)c1ccc2ccc(C(F)(F)F)nc2c1: C=C(O)c1ccc2ccc(C(F)(F)F)nc2c1; 0.525; 0.541; <1
CSc1cc(NC(C)=O)on1: CSc1cc(N=C(C)O)on1; 0.343; 0.378; <1
CSc1cc(NC(C)=O)on1: C=C(O)N=C1CC(SC)=NO1; 1.340; 1.374; <1
CSc1cc(NC(C)=O)on1: C=C(O)Nc1cc(SC)no1; 1.019; 1.039; <1
CSc1cc(NC(C)=O)on1: CSC1=NOC(=NC(C)=O)C1; 0.544; 0.569; <1
COC1CCCCC1C(C)=O: C=C(O)C1CCCCC1OC; 0.477; 0.524; <1
COC1CCCCC1C(C)=O: COC1CCCCC1=C(C)O; 0.465; 0.474; <1
ON=Cc1cnsc1: O=NCc1cnsc1; 0.801; 0.762; <1
CC(C)c1cccnc1O: CC(C)c1ccc[nH]c1=O; -0.046; -0.047; 86
CC(=O)C1CC1=O: C=C(O)C1CC1=O; 0.607; 0.627; <1
CC(=O)C1CC1=O: CC(=O)C1C=C1O; 0.949; 0.943; <1
CC(=O)C1CC1=O: CC(O)=C1CC1=O; 0.664; 0.663; <1
CC(=O)C1CC1=O: C=C(O)C1C=C1O; 1.497; 1.514; <1
C#CCNC(=O)C(N)C(=O)OC: C#CCNC(O)C(=N)C(=O)OC; 1.059; 1.076; <1
C#CCNC(=O)C(N)C(=O)OC: C#CCNC(O)=C(N)C(=O)OC; 0.295; 0.346; <1
C#CCNC(=O)C(N)C(=O)OC: C#CCN=C(O)C(=N)C(O)OC; 1.299; 1.339; <1
C#CCNC(=O)C(N)C(=O)OC: C#CCN=C(O)C(N)=C(O)OC; 0.884; 0.931; <1
NC(=O)CNCC(=O)O: NC(=O)CNC=C(O)O; 0.993; 0.974; <1
NC(=O)CNCC(=O)O: NC(O)=CNC=C(O)O; 2.013; 1.998; <1
NC(=O)CNCC(=O)O: NC(O)=CNCC(=O)O; 1.080; 1.085; <1
NC(=O)CNCC(=O)O: N=C(O)CNCC(=O)O; 0.544; 0.549; <1
CC(=O)NCC(=O)N(C)CC(C)C: CC(O)=NC=C(O)N(C)CC(C)C; 1.377; 1.414; <1
CC(=O)NCC(=O)N(C)CC(C)C: CC(=O)NC=C(O)N(C)CC(C)C; 0.888; 0.959; <1
CC(=O)NCC(=O)N(C)CC(C)C: CC(O)=NCC(=O)N(C)CC(C)C; 0.525; 0.588; <1
CC(=O)NCC(=O)N(C)CC(C)C: C=C(O)NC=C(O)N(C)CC(C)C; 2.095; 2.166; <1
NC(=O)CSCS: N=C(O)CSCS; 0.534; 0.531; <1
NC(=O)CSCS: NC(O)=CSCS; 0.840; 0.816; <1